Reaction enthalpies from bond strengths (computed, isolated molecules, 298.15 K, bond dissociation enthalpies in kcal/mol, ±0.5 kcal/mol):

C#CCC(=O)OC[N+](=O)[O-] + OO (hydrogen peroxide) -> C#CCO (hydroxymethylacetylene) + O=C(O)OC[N+](=O)[O-]
Broken: C-C in C#CCC(=O)OC[N+](=O)[O-] 83.2, O-O in OO (hydrogen peroxide) 50.1
Formed: C-O in C#CCO (hydroxymethylacetylene) 80.6, C-O in O=C(O)OC[N+](=O)[O-] 114.5
ΔH = 133.3 - 195.1 = -61.8 kcal/mol

CC(C)C1CN1S(C)(=O)=O + ClCl (chlorine) -> CS(=O)(=O)N1CC1Cl + CC(C)Cl
Broken: C-C in CC(C)C1CN1S(C)(=O)=O 97.9, Cl-Cl in ClCl (chlorine) 57.8
Formed: C-Cl in CS(=O)(=O)N1CC1Cl 88.8, C-Cl in CC(C)Cl 85.3
ΔH = 155.7 - 174.1 = -18.4 kcal/mol